# Bond dissociation enthalpy by substituent (calculated, isolated molecules, 298.15 K, ±2 kJ/mol)

substituent: molecule | product | bond dissociation enthalpy (kJ/mol)
tert-butyl: CC(C)(C)c1cocc1C(C)(C)C | CC(C)(C)c1[c]occ1C(C)(C)C + [H] | 493.0
dimethylamino: CN(C)c1cocc1C(C)(C)C | CN(C)c1[c]occ1C(C)(C)C + [H] | 493.6
acetyl: CC(=O)c1cocc1C(C)(C)C | CC(=O)c1[c]occ1C(C)(C)C + [H] | 495.4
carbamoyl: CC(C)(C)c1cocc1C(N)=O | CC(C)(C)c1co[c]c1C(N)=O + [H] | 495.7
isopropyl: CC(C)c1cocc1C(C)(C)C | CC(C)c1[c]occ1C(C)(C)C + [H] | 496.3
ethyl: CCc1cocc1C(C)(C)C | CCc1[c]occ1C(C)(C)C + [H] | 497.4
cyclopropyl: CC(C)(C)c1cocc1C1CC1 | CC(C)(C)c1co[c]c1C1CC1 + [H] | 498.2
formyl: CC(C)(C)c1cocc1C=O | CC(C)(C)c1co[c]c1C=O + [H] | 498.5
aminomethyl: CC(C)(C)c1cocc1CN | CC(C)(C)c1co[c]c1CN + [H] | 498.9
hydroxymethyl: CC(C)(C)c1cocc1CO | CC(C)(C)c1co[c]c1CO + [H] | 499.1
methyl: Cc1cocc1C(C)(C)C | Cc1[c]occ1C(C)(C)C + [H] | 499.3
H: CC(C)(C)c1ccoc1 | CC(C)(C)c1c[c]oc1 + [H] | 499.5
benzyl: CC(C)(C)c1cocc1Cc1ccccc1 | CC(C)(C)c1co[c]c1Cc1ccccc1 + [H] | 499.5
vinyl: C=Cc1cocc1C(C)(C)C | C=Cc1[c]occ1C(C)(C)C + [H] | 499.6
phenyl: CC(C)(C)c1cocc1-c1ccccc1 | CC(C)(C)c1co[c]c1-c1ccccc1 + [H] | 500.7
amino: CC(C)(C)c1cocc1N | CC(C)(C)c1co[c]c1N + [H] | 500.9
methylthio: CSc1cocc1C(C)(C)C | CSc1[c]occ1C(C)(C)C + [H] | 501.1
methoxycarbonyl: COC(=O)c1cocc1C(C)(C)C | COC(=O)c1[c]occ1C(C)(C)C + [H] | 502.2
methoxy: COc1cocc1C(C)(C)C | COc1[c]occ1C(C)(C)C + [H] | 502.4
ethynyl: C#Cc1cocc1C(C)(C)C | C#Cc1[c]occ1C(C)(C)C + [H] | 502.7
carboxy: CC(C)(C)c1cocc1C(=O)O | CC(C)(C)c1co[c]c1C(=O)O + [H] | 502.9
hydroxy: CC(C)(C)c1cocc1O | CC(C)(C)c1co[c]c1O + [H] | 503.1
mercapto: CC(C)(C)c1cocc1S | CC(C)(C)c1co[c]c1S + [H] | 503.2
acetoxy: CC(=O)Oc1cocc1C(C)(C)C | CC(=O)Oc1[c]occ1C(C)(C)C + [H] | 504.5
cyano: CC(C)(C)c1cocc1C#N | CC(C)(C)c1co[c]c1C#N + [H] | 504.8
trifluoromethyl: CC(C)(C)c1cocc1C(F)(F)F | CC(C)(C)c1co[c]c1C(F)(F)F + [H] | 504.9
acetamido: CC(=O)Nc1cocc1C(C)(C)C | CC(=O)Nc1[c]occ1C(C)(C)C + [H] | 506.1
bromo: CC(C)(C)c1cocc1Br | CC(C)(C)c1co[c]c1Br + [H] | 506.5
chloro: CC(C)(C)c1cocc1Cl | CC(C)(C)c1co[c]c1Cl + [H] | 506.7
methylsulfonyl: CC(C)(C)c1cocc1S(C)(=O)=O | CC(C)(C)c1co[c]c1S(C)(=O)=O + [H] | 507.5
fluoro: CC(C)(C)c1cocc1F | CC(C)(C)c1co[c]c1F + [H] | 507.9
nitro: CC(C)(C)c1cocc1[N+](=O)[O-] | CC(C)(C)c1co[c]c1[N+](=O)[O-] + [H] | 508.7

dimethylamino: CN(C)COC(=O)C(O)O | CN(C)COC(=O)C([O])O + [H] | 439.8
ethyl: CCCOC(=O)C(O)O | CCCOC(=O)C([O])O + [H] | 443.8
methyl: CCOC(=O)C(O)O | CCOC(=O)C([O])O + [H] | 443.9
vinyl: C=CCOC(=O)C(O)O | C=CCOC(=O)C([O])O + [H] | 444.5
benzyl: O=C(OCCc1ccccc1)C(O)O | [O]C(O)C(=O)OCCc1ccccc1 + [H] | 445.1
hydroxy: O=C(OCO)C(O)O | [O]C(O)C(=O)OCO + [H] | 445.3
cyclopropyl: O=C(OCC1CC1)C(O)O | [O]C(O)C(=O)OCC1CC1 + [H] | 445.4
amino: NCOC(=O)C(O)O | NCOC(=O)C([O])O + [H] | 445.5
phenyl: O=C(OCc1ccccc1)C(O)O | [O]C(O)C(=O)OCc1ccccc1 + [H] | 445.8
tert-butyl: CC(C)(C)COC(=O)C(O)O | CC(C)(C)COC(=O)C([O])O + [H] | 446.3
chloro: O=C(OCCl)C(O)O | [O]C(O)C(=O)OCCl + [H] | 446.3
methoxy: COCOC(=O)C(O)O | COCOC(=O)C([O])O + [H] | 446.7
ethynyl: C#CCOC(=O)C(O)O | C#CCOC(=O)C([O])O + [H] | 446.9
H: COC(=O)C(O)O | COC(=O)C([O])O + [H] | 447.0
isopropyl: CC(C)COC(=O)C(O)O | CC(C)COC(=O)C([O])O + [H] | 447.1
methylthio: CSCOC(=O)C(O)O | CSCOC(=O)C([O])O + [H] | 447.2
aminomethyl: NCCOC(=O)C(O)O | NCCOC(=O)C([O])O + [H] | 447.3
formyl: O=CCOC(=O)C(O)O | [O]C(O)C(=O)OCC=O + [H] | 447.7
methoxycarbonyl: COC(=O)COC(=O)C(O)O | COC(=O)COC(=O)C([O])O + [H] | 447.8
acetyl: CC(=O)COC(=O)C(O)O | CC(=O)COC(=O)C([O])O + [H] | 448.2
acetoxy: CC(=O)OCOC(=O)C(O)O | CC(=O)OCOC(=O)C([O])O + [H] | 448.2
nitro: O=C(OC[N+](=O)[O-])C(O)O | [O]C(O)C(=O)OC[N+](=O)[O-] + [H] | 448.3
mercapto: O=C(OCS)C(O)O | [O]C(O)C(=O)OCS + [H] | 448.4
carboxy: O=C(O)COC(=O)C(O)O | [O]C(O)C(=O)OCC(=O)O + [H] | 448.4
hydroxymethyl: O=C(OCCO)C(O)O | [O]C(O)C(=O)OCCO + [H] | 448.5
acetamido: CC(=O)NCOC(=O)C(O)O | CC(=O)NCOC(=O)C([O])O + [H] | 448.6
fluoro: O=C(OCF)C(O)O | [O]C(O)C(=O)OCF + [H] | 449.2
bromo: O=C(OCBr)C(O)O | [O]C(O)C(=O)OCBr + [H] | 449.6
trifluoromethyl: O=C(OCC(F)(F)F)C(O)O | [O]C(O)C(=O)OCC(F)(F)F + [H] | 450.6
carbamoyl: NC(=O)COC(=O)C(O)O | NC(=O)COC(=O)C([O])O + [H] | 450.9
cyano: N#CCOC(=O)C(O)O | N#CCOC(=O)C([O])O + [H] | 451.0
methylsulfonyl: CS(=O)(=O)COC(=O)C(O)O | CS(=O)(=O)COC(=O)C([O])O + [H] | 454.2

methylthio: CSCOC(=O)COP(=O)(O)O | CSC[O] + O=[C]COP(=O)(O)O | 421.8
trifluoromethyl: O=C(COP(=O)(O)O)OCC(F)(F)F | O=[C]COP(=O)(O)O + [O]CC(F)(F)F | 424.3
tert-butyl: CC(C)(C)COC(=O)COP(=O)(O)O | CC(C)(C)C[O] + O=[C]COP(=O)(O)O | 428.4
H: COC(=O)COP(=O)(O)O | C[O] + O=[C]COP(=O)(O)O | 432.2
cyclopropyl: O=C(COP(=O)(O)O)OCC1CC1 | O=[C]COP(=O)(O)O + [O]CC1CC1 | 432.3
isopropyl: CC(C)COC(=O)COP(=O)(O)O | CC(C)C[O] + O=[C]COP(=O)(O)O | 432.4
methoxycarbonyl: COC(=O)COC(=O)COP(=O)(O)O | COC(=O)C[O] + O=[C]COP(=O)(O)O | 441.4